# Geometry (calculated, gas phase, Å, at the energy minimum)

## NC(=O)c1ccc(Br)nc1, C6H5BrN2O

Rotational constants (GHz): 3.907, 0.381, 0.349

15
C6H5BrN2O
N -0.7816 0.6615 2.5147
C -0.1090 1.1699 1.4440
O 0.3846 2.2807 1.4495
C -0.0335 0.2928 0.2357
C 0.9360 0.5750 -0.7264
C 1.0222 -0.2238 -1.8505
C 0.1105 -1.2733 -1.9615
Br 0.2063 -2.3938 -3.4809
N -0.8310 -1.5518 -1.0842
C -0.8953 -0.7711 0.0015
H -0.7408 1.2036 3.3594
H -0.9274 -0.3262 2.6030
H 1.5983 1.4151 -0.5737
H 1.7581 -0.0523 -2.6200
H -1.6973 -1.0063 0.6894

## CO/C(CN)=N/C[N+](=O)[O-], C4H9N3O3

Rotational constants (GHz): 2.056, 0.908, 0.731

19
C4H9N3O3
C -1.8255 -0.5336 -1.9082
O -1.2213 0.5710 -1.2299
C -0.1078 0.3078 -0.5397
C 0.3556 1.5571 0.1743
N -0.5828 2.0468 1.1727
N 0.3773 -0.8721 -0.5547
C 1.5440 -1.1528 0.2052
N 1.2257 -1.4023 1.6729
O 1.9685 -2.1689 2.2594
O 0.2924 -0.7972 2.1719
H -2.7144 -0.1281 -2.3777
H -1.1445 -0.9391 -2.6517
H -2.0812 -1.3160 -1.1986
H 0.4991 2.3304 -0.5802
H 1.3133 1.3859 0.6571
H -1.4799 2.2180 0.7386
H -0.7219 1.3320 1.8753
H 2.2966 -0.3631 0.2369
H 2.0068 -2.0756 -0.1236

## CO/C(CN)=N\C[N+](=O)[O-], C4H9N3O3

Rotational constants (GHz): 2.134, 0.888, 0.730

19
C4H9N3O3
C -0.4546 -1.0770 -1.9622
O -0.7734 -0.2958 -0.8114
C 0.2127 0.3155 -0.1254
C 1.5952 0.3779 -0.7313
N 2.5867 1.0737 0.0558
N -0.0210 0.8490 1.0053
C -1.3488 0.7053 1.5057
N -1.6872 -0.7267 1.8994
O -0.8376 -1.5904 1.8068
O -2.8264 -0.8891 2.3062
H -1.4041 -1.4477 -2.3310
H 0.1807 -1.9177 -1.6917
H 0.0240 -0.4765 -2.7327
H 1.9375 -0.6427 -0.9114
H 1.5206 0.8500 -1.7129
H 2.2625 2.0149 0.2378
H 2.6418 0.6405 0.9689
H -1.4773 1.2652 2.4263
H -2.1313 0.9715 0.7980